# Calculated bonds broken and formed (gas phase, 298.15 K, bond dissociation enthalpies in kJ/mol, ±1.8 kJ/mol)

CO[SiH2]CCO + CCl → CC[SiH2]OC + OCCl: ΔH -6.9 kJ/mol
  broken: C-C in CO[SiH2]CCO 354.7, C-Cl in CCl 349.7
  formed: C-C in CC[SiH2]OC 363.2, C-Cl in OCCl 348.1

O=C[N+](=O)[O-] + N → NC=O + O=[NH+][O-]: ΔH -55.4 kJ/mol
  broken: C-N in O=C[N+](=O)[O-] 206.5, N-H in N 448.6
  formed: C-N in NC=O 416.0, N-H in O=[NH+][O-] 294.5